## Tautomeric equilibria, calculated (isolated molecules, 298.15 K, from a machine-learned potential, ±0.02 eV)

tautomer A: tautomer B, ΔH (A to B) (eV), ΔG (A to B) (eV), B at equilibrium (%)
- COC(=O)CCCC=[N+]=[N-]: COC(O)=CCCC=[N+]=[N-], 1.085, 1.083, <1